# Calculated reaction thermochemistry (isolated molecules, 298.15 K, ±0.7 kcal/mol)

| reaction | heat of reaction (kcal/mol) | ΔG (kcal/mol) |
| --- | --- | --- |
| COC1CCC(=O)C(C(C)(C)C)C1 + methane (C) = isobutane (CC(C)C) + COC1CCC(=O)C(C)C1 | 2.0 | -0.6 |
| COC1CCC(=O)C(C(C)(C)C)C1 + methanol (CO) = COC1CCC(O)(OC)C(C(C)(C)C)C1 | -5.6 | 8.2 |
| COC1CCC(=O)C(C(C)(C)C)C1 + hydrogen cyanide (C#N) = COC1CCC(O)(C#N)C(C(C)(C)C)C1 | -8.7 | 3.2 |
| COC1CCC(=O)C(C(C)(C)C)C1 + water (O) = COC1CCC(O)(O)C(C(C)(C)C)C1 | -1.6 | 10.3 |
| COC1CCC(=O)C(C(C)=O)C1 + hydrogen cyanide (C#N) = COC1CCC(=O)C(C(C)(O)C#N)C1 | -13.3 | -0.8 |
| COC1CCC(=O)C(C(C)=O)C1 + water (O) = COC1CCC(=O)C(C(C)(O)O)C1 | -7.3 | 5.6 |
| COC1CCC(=O)C(C(C)=O)C1 + methylamine (CN) = CN=C(C)C1CC(OC)CCC1=O + water (O) | -1.1 | 0.5 |
| COC1CCC(=O)C(C(C)=O)C1 + hydroxylamine (NO) = COC1CCC(=NO)C(C(C)=O)C1 + water (O) | -10.9 | -9.1 |
| COC1CCC(=O)C(C(N)=O)C1 + hydrogen cyanide (C#N) = COC1CCC(O)(C#N)C(C(N)=O)C1 | -14.7 | -3.2 |
| COC1CCC(=O)C(C(N)=O)C1 + hydrogen ([H][H]) = COC1CCC(O)C(C(N)=O)C1 | -16.0 | -7.4 |
| COC1CCC(=O)C(C(N)=O)C1 + methanol (CO) = COC1CCC(O)(OC)C(C(N)=O)C1 | -13.0 | 0.2 |
| COC1CCC(=O)C(C(N)=O)C1 + methane (C) = COC1CCC(=O)C(C)C1 + formamide (NC=O) | 9.4 | 6.4 |
| COC1CCC(=O)C(C=O)C1 + hydrogen ([H][H]) = COC1CCC(=O)C(CO)C1 | -20.5 | -11.1 |
| COC1CCC(=O)C(C=O)C1 + hydrogen peroxide (OO) = COC1CCC(=O)C(C(=O)O)C1 + water (O) | -88.9 | -86.6 |
| COC1CCC(=O)C(C=O)C1 + chlorine (ClCl) = O=CC1CC(OCCl)CCC1=O + hydrogen chloride (Cl) | -31.6 | -30.7 |
| COC1CCC(=O)C(C=O)C1 + water (O) = COC1CCC(O)(O)C(C=O)C1 | -9.3 | 3.1 |
| COC1CCC(=O)C(Cc2ccccc2)C1 + hydrogen cyanide (C#N) = COC1CCC(O)(C#N)C(Cc2ccccc2)C1 | -12.2 | -0.7 |
| COC1CCC(=O)C(Cc2ccccc2)C1 + methanol (CO) = COC1CCC(O)(OC)C(Cc2ccccc2)C1 | -8.6 | 4.5 |
| COC1CCC(=O)C(Cc2ccccc2)C1 + chlorine (ClCl) = COC1CCC(=O)C(Cc2ccc(Cl)cc2)C1 + hydrogen chloride (Cl) | -29.5 | -28.8 |
| COC1CCC(=O)C(Cc2ccccc2)C1 + water (O) = COC1CCC(O)(O)C(Cc2ccccc2)C1 | -6.2 | 5.8 |
| COC1CCC(=O)C(F)C1 + water (O) = COC1CCC(O)(O)C(F)C1 | -9.6 | 2.2 |
| COC1CCC(=O)C(F)C1 + hydrogen cyanide (C#N) = COC1CCC(O)(C#N)C(F)C1 | -16.3 | -4.7 |
| COC1CCC(=O)C(F)C1 + chlorine (ClCl) = COC1(Cl)CCC(=O)C(F)C1 + hydrogen chloride (Cl) | -33.8 | -32.6 |
| COC1CCC(=O)C(F)C1 + hydrogen ([H][H]) = COC1CCC(O)C(F)C1 | -19.8 | -10.8 |
| COC1CCC(=O)C(N(C)C)C1 + methylamine (CN) = CN=C1CCC(OC)CC1N(C)C + water (O) | 1.5 | 2.6 |
| COC1CCC(=O)C(N(C)C)C1 + chlorine (ClCl) = COC1CC(N(C)C)C(=O)CC1Cl + hydrogen chloride (Cl) | -30.1 | -29.4 |
| COC1CCC(=O)C(N(C)C)C1 + methanol (CO) = COC1CCC(O)(OC)C(N(C)C)C1 | -7.9 | 5.8 |
| COC1CCC(=O)C(N(C)C)C1 + hydroxylamine (NO) = COC1CCC(=NO)C(N(C)C)C1 + water (O) | -11.9 | -10.3 |
| COC1CCC(=O)C(O)C1 + methanol (CO) = COC1CCC(O)(OC)C(O)C1 | -8.9 | 4.6 |
| COC1CCC(=O)C(O)C1 + hydroxylamine (NO) = COC1CCC(=NO)C(O)C1 + water (O) | -9.4 | -8.0 |
| COC1CCC(=O)C(O)C1 = COC1C=CC(=O)CC1 + water (O) | 10.9 | -0.9 |
| COC1CCC(=O)C(O)C1 + chlorine (ClCl) = COC1CC(O)C(=O)CC1Cl + hydrogen chloride (Cl) | -28.7 | -28.2 |
| COC1CCC(=O)C(OC(C)=O)C1 + methane (C) = ethane (CC) + COC1CCC(=O)C(OC=O)C1 | 10.3 | 10.0 |
| COC1CCC(=O)C(OC(C)=O)C1 + hydroxylamine (NO) = COC1CCC(=NO)C(OC(C)=O)C1 + water (O) | -10.1 | -8.8 |
| COC1CCC(=O)C(OC(C)=O)C1 + chlorine (ClCl) = CC(=O)OC1CC(OCCl)CCC1=O + hydrogen chloride (Cl) | -32.0 | -30.9 |
| COC1CCC(=O)C(OC(C)=O)C1 + hydrogen ([H][H]) = COC1CCC(O)C(OC(C)=O)C1 | -15.4 | -6.7 |
| COC1CCC(=O)C(S(C)(=O)=O)C1 + methylamine (CN) = CN=C1CCC(OC)CC1S(C)(=O)=O + water (O) | -1.0 | 0.3 |
| COC1CCC(=O)C(S(C)(=O)=O)C1 + hydroxylamine (NO) = COC1CCC(=NO)C(S(C)(=O)=O)C1 + water (O) | -12.8 | -10.9 |
| COC1CCC(=O)C(S(C)(=O)=O)C1 + water (O) = COC1CCC(O)(O)C(S(C)(=O)=O)C1 | -11.9 | 0.6 |
| COC1CCC(=O)C(S(C)(=O)=O)C1 + hydrogen cyanide (C#N) = COC1CCC(O)(C#N)C(S(C)(=O)=O)C1 | -11.6 | 0.6 |
| COC1CCC(=O)C(S)C1 + hydrogen ([H][H]) = COC1CCC(O)C(S)C1 | -17.5 | -8.4 |
| COC1CCC(=O)C(S)C1 + water (O) = COC1CCC(O)(O)C(S)C1 | -9.3 | 2.9 |
| COC1CCC(=O)C(S)C1 + hydrogen cyanide (C#N) = COC1CCC(O)(C#N)C(S)C1 | -16.1 | -4.0 |
| COC1CCC(=O)C(S)C1 + chlorine (ClCl) = COC1(Cl)CCC(=O)C(S)C1 + hydrogen chloride (Cl) | -34.3 | -33.1 |
| COC1CCC(=O)C(SC)C1 + water (O) = COC1CCC(O)(O)C(SC)C1 | -8.6 | 3.7 |
| COC1CCC(=O)C(SC)C1 + hydrogen peroxide (OO) = COC1CCC(=O)C(S(C)=O)C1 + water (O) | -51.4 | -49.5 |
| COC1CCC(=O)C(SC)C1 + chlorine (ClCl) = COC1CCC(=O)C(SCCl)C1 + hydrogen chloride (Cl) | -27.5 | -25.9 |
| COC1CCC(=O)C(SC)C1 + hydrogen ([H][H]) = COC1CCC(O)C(SC)C1 | -17.5 | -7.9 |